**Calculated bond lengths and angles (gas phase, atoms numbered as in the SMILES, hydrogens last)**

Cc1c(CO)ccc2c1C[C@H](C(F)(F)F)O2:

bond	length (Å)
C1-C2	1.503
C2:C3	1.409
C3-C4	1.503
C4-O5	1.427
C3:C6	1.393
C6:C7	1.395
C7:C8	1.378
C8:C9	1.388
C9-C10	1.505
C10-C11	1.541
C11-C12	1.518
C12-F13	1.334
C12-F14	1.330
C12-F15	1.340
C11-O16	1.429
C9:C2	1.385
O16-C8	1.370

angle	value (degrees)
C1-C2-C3	121.3
C1-C2-C9	121.2
C3-C2-C9	117.5
C2-C3-C4	120.5
C2-C3-C6	120.1
C4-C3-C6	119.4
C3-C4-O5	112.7
C3-C6-C7	122.4
C6-C7-C8	116.2
C7-C8-C9	122.8
C7-C8-O16	124.0
C9-C8-O16	113.2
C8-C9-C10	108.2
C8-C9-C2	121.0

Cc1c(CO)ncnc1C(=O)Cc1nnc([N+](=O)[O-])n1C=O:

bond	length (Å)
C1-C2	1.500
C2:C3	1.405
C3-C4	1.510
C4-O5	1.398
C3:N6	1.329
N6:C7	1.334
C7:N8	1.321
N8:C9	1.343
C9-C10	1.500
C10=O11	1.210
C10-C12	1.519
C12-C13	1.481
C13:N14	1.305
N14:N15	1.382
N15:C16	1.289
C16-N17	1.450
N17=O18	1.210
N17-O19	1.229
C16:N20	1.378
N20-C21	1.422
C21=O22	1.197
C9:C2	1.394
N20:C13	1.385

angle	value (degrees)
C1-C2-C3	121.2
C1-C2-C9	124.1
C3-C2-C9	114.6
C2-C3-C4	122.3
C2-C3-N6	122.4
C4-C3-N6	115.2
C3-C4-O5	112.3
C3-N6-C7	117.4
N6-C7-N8	125.8
C7-N8-C9	116.5
N8-C9-C10	114.2
N8-C9-C2	123.2
C10-C9-C2	122.6
C9-C10-O11	122.2